# Geometry of C=C(C)CSCCF, C6H11FS (computed, isolated molecules, Å, at the energy minimum)

Rotational constants (GHz): 2.410, 0.986, 0.802

19
C=C(C)CSCCF
C -0.7362 0.5535 1.7320
C 0.0822 1.1107 0.8355
C -0.1483 2.4784 0.2696
C 1.2785 0.3618 0.3340
S 1.1565 -0.0937 -1.4255
C -0.3362 -1.1039 -1.4121
C -0.0771 -2.4758 -0.8382
F -1.2540 -3.2143 -0.8650
H -0.5474 -0.4365 2.1256
H -1.6071 1.0781 2.0999
H -0.2447 2.4331 -0.8152
H 0.6997 3.1299 0.4886
H -1.0469 2.9285 0.6849
H 2.1727 0.9859 0.3717
H 1.4629 -0.5263 0.9353
H -0.6537 -1.1852 -2.4503
H -1.1190 -0.5958 -0.8502
H 0.6705 -3.0106 -1.4207
H 0.2478 -2.4178 0.2000